One bond to hydrogen stretched or pressed: computed positions (Å) and forces (eV/Å, ±0.009); atoms in the order of the SMILES, hydrogens last

molecule,bond,relaxed length (Å),length (Å),"force on H, away from its neighbour (eV/Å)",energy above the relaxed shape (eV)
C=C[C@H](N)C[C@@H](C=C)C1CC1,C10–H26,1.09,1.19,-2.79,0.17
CC[C@H]1CC[C@@H](c2cccs2)C1,C12–H27,1.09,1.21,-2.52,0.15
CO/C=N/CC(=O)O,C3–H12,1.09,1.30,-3.98,0.53
COC[C@H]1C[C@@H]1c1ccc(F)cc1,C5–H20,1.08,1.40,-4.72,1.03

C=C[C@H](N)C[C@@H](C=C)C1CC1

28
positions, forces
C 2.55 0.08 -3.12 0.00 -0.01 0.01
C 1.38 0.49 -2.64 0.01 0.03 -0.03
C 0.58 -0.24 -1.59 -0.03 -0.02 -0.01
N -0.72 -0.70 -2.09 0.01 0.01 0.03
C 0.36 0.65 -0.37 0.01 0.00 -0.01
C -0.30 -0.07 0.81 -0.02 -0.04 0.00
C 0.61 -1.13 1.36 0.01 -0.03 0.01
C 0.34 -2.44 1.35 0.01 0.03 0.00
C -0.68 0.92 1.88 0.03 0.02 0.06
C -1.79 0.58 2.83 0.22 0.83 2.43
C -1.99 1.64 1.77 0.00 0.07 0.09
H 3.01 -0.83 -2.75 0.00 0.01 -0.01
H 3.08 0.63 -3.89 -0.01 -0.01 0.01
H 0.93 1.41 -3.03 0.00 -0.01 0.01
H 1.15 -1.12 -1.29 0.00 0.00 0.00
H -0.58 -1.27 -2.91 0.01 -0.01 -0.01
H -1.28 0.09 -2.38 0.00 0.01 -0.01
H -0.27 1.50 -0.66 0.00 0.01 0.00
H 1.32 1.07 -0.06 0.00 0.00 0.01
H -1.21 -0.56 0.45 0.01 0.01 0.00
H 1.54 -0.78 1.80 0.00 0.00 0.00
H 1.03 -3.16 1.77 -0.01 0.01 0.00
H -0.57 -2.81 0.91 0.00 -0.01 0.00
H 0.15 1.49 2.29 -0.01 0.00 -0.01
H -2.28 -0.37 2.69 0.00 0.00 0.09
H -1.69 0.94 3.96 -0.23 -0.86 -2.64
H -2.04 2.67 2.09 0.00 -0.02 -0.02
H -2.62 1.38 0.93 -0.02 -0.01 0.00

CC[C@H]1CC[C@@H](c2cccs2)C1

28
positions, forces
C -3.07 2.51 -0.89 0.00 -0.01 -0.05
C -1.57 2.26 -0.90 -0.01 0.01 0.00
C -1.15 1.11 0.00 0.04 -0.03 -0.10
C -1.73 -0.26 -0.39 0.01 0.01 0.02
C -0.77 -1.31 0.19 0.01 0.02 0.03
C 0.46 -0.52 0.72 0.03 -0.03 -0.15
C 1.77 -1.23 0.57 0.00 0.00 -0.02
C 2.59 -1.68 1.56 -0.01 0.00 0.02
C 3.76 -2.33 1.06 0.02 -0.02 0.01
C 3.80 -2.35 -0.30 -0.01 0.00 -0.01
S 2.43 -1.59 -0.98 0.01 0.00 0.02
C 0.35 0.83 0.01 0.68 -0.22 -2.08
H -3.62 1.64 -1.25 0.00 0.01 0.00
H -3.41 2.72 0.13 -0.01 0.01 0.03
H -3.34 3.36 -1.51 0.01 -0.02 0.01
H -1.04 3.16 -0.60 0.00 0.00 -0.01
H -1.24 2.04 -1.93 0.00 -0.01 0.02
H -1.46 1.34 1.02 0.03 0.00 0.00
H -2.76 -0.39 -0.04 -0.01 0.00 0.01
H -1.76 -0.33 -1.48 0.00 0.01 -0.01
H -0.45 -2.02 -0.58 0.01 -0.01 -0.02
H -1.22 -1.89 0.99 0.00 0.00 0.00
H 0.32 -0.35 1.79 -0.01 0.03 0.02
H 2.37 -1.56 2.61 0.00 0.00 0.00
H 4.53 -2.75 1.69 0.00 0.01 0.00
H 4.56 -2.77 -0.94 0.00 0.00 0.00
H 0.74 0.73 -1.13 -0.83 0.22 2.37
H 0.94 1.61 0.49 0.04 -0.01 -0.10

CO/C=N/CC(=O)O

15
positions, forces
C 0.58 0.02 2.47 -0.09 0.01 0.02
O 1.59 -0.34 1.53 0.18 -0.10 -0.34
C 1.19 -0.46 0.27 2.54 -0.81 -1.95
N 0.00 -0.29 -0.11 0.43 -0.11 -0.15
C -0.27 -0.45 -1.53 -0.10 0.02 -0.04
C -1.23 0.62 -2.03 0.01 -0.02 0.02
O -1.45 0.80 -3.19 0.00 0.01 -0.02
O -1.83 1.33 -1.06 0.00 0.00 0.02
H 1.07 0.05 3.43 0.01 -0.01 -0.01
H 0.17 1.00 2.22 0.01 0.00 0.00
H -0.22 -0.71 2.46 0.02 0.01 0.00
H 2.18 -0.79 -0.51 -3.01 1.00 2.41
H -0.77 -1.41 -1.70 0.00 0.00 0.01
H 0.62 -0.43 -2.16 0.02 0.00 0.04
H -1.46 1.01 -0.22 -0.02 0.02 -0.02

COC[C@H]1C[C@@H]1c1ccc(F)cc1

26
positions, forces
C 1.49 2.67 0.15 -0.01 -0.01 0.02
O 0.41 3.17 0.90 0.01 -0.02 -0.01
C -0.85 2.72 0.44 -0.04 0.05 0.05
C -1.05 1.24 0.58 -0.13 -0.12 0.16
C -2.16 0.59 -0.19 -1.93 -3.06 1.84
C -0.73 0.32 -0.57 -0.14 -0.19 0.07
C -0.10 -1.01 -0.34 0.03 -0.04 0.04
C 0.86 -1.48 -1.22 0.01 0.04 -0.02
C 1.48 -2.71 -1.04 0.00 -0.06 0.03
C 1.10 -3.47 0.06 0.02 0.02 -0.03
F 1.68 -4.67 0.25 0.00 0.02 -0.01
C 0.15 -3.04 0.96 0.00 -0.02 0.01
C -0.45 -1.80 0.75 -0.01 0.03 0.02
H 2.38 3.17 0.51 0.00 0.00 0.00
H 1.60 1.59 0.27 0.00 0.00 0.00
H 1.36 2.89 -0.92 -0.01 0.01 -0.02
H -0.99 3.01 -0.61 0.00 0.01 -0.02
H -1.58 3.26 1.04 0.01 -0.01 -0.02
H -0.85 0.84 1.57 0.02 0.01 -0.04
H -2.87 -0.45 0.42 2.35 3.52 -2.08
H -2.74 1.22 -0.86 -0.19 -0.17 0.08
H -0.38 0.82 -1.47 -0.03 -0.01 -0.04
H 1.15 -0.88 -2.07 0.00 0.00 -0.01
H 2.23 -3.09 -1.72 0.00 0.01 0.00
H -0.11 -3.66 1.80 0.00 0.01 -0.01
H -1.20 -1.47 1.46 0.03 0.00 -0.02